Computed conformers (gas phase, atoms numbered as in the SMILES, hydrogens last, from a machine-learned potential, ±0.4 kJ/mol)

**CSCCCCCC#N**

conformer,shape,relative energy (kJ/mol)
1,C1-S2-C3-C4 -70°; S2-C3-C4-C5 -64°; C3-C4-C5-C6 179°; C4-C5-C6-C7 180°; C5-C6-C7-C8 -63°,0.00
2,C1-S2-C3-C4 72°; S2-C3-C4-C5 178°; C3-C4-C5-C6 -178°; C4-C5-C6-C7 180°; C5-C6-C7-C8 63°,0.27
3,C1-S2-C3-C4 177°; S2-C3-C4-C5 57°; C3-C4-C5-C6 55°; C4-C5-C6-C7 174°; C5-C6-C7-C8 -64°,0.59
4,C1-S2-C3-C4 71°; S2-C3-C4-C5 180°; C3-C4-C5-C6 179°; C4-C5-C6-C7 180°; C5-C6-C7-C8 -63°,0.87
5,C1-S2-C3-C4 179°; S2-C3-C4-C5 178°; C3-C4-C5-C6 -179°; C4-C5-C6-C7 179°; C5-C6-C7-C8 62°,0.95

**CSCCCCCC(C)=O**

conformer,shape,relative energy (kJ/mol)
1,C1-S2-C3-C4 70°; S2-C3-C4-C5 64°; C3-C4-C5-C6 179°; C4-C5-C6-C7 -179°; C5-C6-C7-C8 72°,0.00
2,C1-S2-C3-C4 -73°; S2-C3-C4-C5 176°; C3-C4-C5-C6 65°; C4-C5-C6-C7 177°; C5-C6-C7-C8 72°,2.29
3,C1-S2-C3-C4 -70°; S2-C3-C4-C5 179°; C3-C4-C5-C6 65°; C4-C5-C6-C7 174°; C5-C6-C7-C8 -72°,3.38
4,C1-S2-C3-C4 70°; S2-C3-C4-C5 178°; C3-C4-C5-C6 176°; C4-C5-C6-C7 64°; C5-C6-C7-C8 176°,3.43
5,C1-S2-C3-C4 -64°; S2-C3-C4-C5 -55°; C3-C4-C5-C6 -55°; C4-C5-C6-C7 -55°; C5-C6-C7-C8 -55°,3.76

**CSCCCCCC1CC1**

conformer,shape,relative energy (kJ/mol)
1,C1-S2-C3-C4 -178°; S2-C3-C4-C5 -58°; C3-C4-C5-C6 -57°; C4-C5-C6-C7 -175°; C5-C6-C7-C8 179°,0.00
2,C1-S2-C3-C4 70°; S2-C3-C4-C5 179°; C3-C4-C5-C6 179°; C4-C5-C6-C7 -179°; C5-C6-C7-C8 -64°,0.35
3,C1-S2-C3-C4 63°; S2-C3-C4-C5 56°; C3-C4-C5-C6 61°; C4-C5-C6-C7 173°; C5-C6-C7-C8 65°,0.40
4,C1-S2-C3-C4 -70°; S2-C3-C4-C5 -178°; C3-C4-C5-C6 175°; C4-C5-C6-C7 64°; C5-C6-C7-C8 176°,0.85
5,C1-S2-C3-C4 64°; S2-C3-C4-C5 56°; C3-C4-C5-C6 60°; C4-C5-C6-C7 177°; C5-C6-C7-C8 -66°,1.03

**CSCCCCCC=O**

conformer,shape,relative energy (kJ/mol)
1,C1-S2-C3-C4 -59°; S2-C3-C4-C5 -56°; C3-C4-C5-C6 -177°; C4-C5-C6-C7 -173°; C5-C6-C7-C8 74°,0.00
2,C1-S2-C3-C4 71°; S2-C3-C4-C5 174°; C3-C4-C5-C6 65°; C4-C5-C6-C7 176°; C5-C6-C7-C8 180°,2.95
3,C1-S2-C3-C4 -72°; S2-C3-C4-C5 -179°; C3-C4-C5-C6 -176°; C4-C5-C6-C7 -65°; C5-C6-C7-C8 -70°,3.11
4,C1-S2-C3-C4 -71°; S2-C3-C4-C5 -178°; C3-C4-C5-C6 -179°; C4-C5-C6-C7 -179°; C5-C6-C7-C8 178°,3.93
5,C1-S2-C3-C4 70°; S2-C3-C4-C5 64°; C3-C4-C5-C6 179°; C4-C5-C6-C7 180°; C5-C6-C7-C8 -66°,4.08